## Proton affinities, calculated (isolated molecules, 298.15 K, ±0.6 kcal/mol)

### CS(=O)(=O)CC#CC[N+](=O)[O-]

ion formed: atom, proton affinity (kcal/mol)
- CS(=O)(=[OH+])CC#CC[N+](=O)[O-]: O, 197.7

### C=Cc1cccc(NCC2CC2)c1

- C=Cc1cccc([NH2+]CC2CC2)c1: N, 223.5

### COC(=O)c1cn[nH]n1

- COC(=[OH+])c1cn[nH]n1: O, 201.0
- COC(=O)c1cn[nH][nH+]1: N, 198.3
- COC(=O)c1c[nH+][nH]n1: N, 195.6
- C[OH+]C(=O)c1cn[nH]n1: O, 181.6

### CP(C)c1oc(CN)cc1C(F)(F)F

- C[PH+](C)c1oc(CN)cc1C(F)(F)F: P, 222.9
- CP(C)c1oc(C[NH3+])cc1C(F)(F)F: N, 213.7

### CCN(C=O)COc1ccccc1

- CCN(C=[OH+])COc1ccccc1: O, 212.4

### [N-]=[N+]=NC(=O)c1cccc(CO)c1

- [N-]=[N+]=NC(=[OH+])c1cccc(CO)c1: O, 203.8
- [N-]=[N+]=NC(=O)c1cccc(C[OH2+])c1: O, 187.7